Enthalpies of isomers, calculated (gas phase, 298.15 K):

C6H7F2NO (±0.8 kJ/mol):

isomer,enthalpy above the lowest of these (kJ/mol)
N#CCCO/C=C/C(F)F,0.0
N#CCCO/C=C\C(F)F,9.2

C11H11NO4 (±1.1 kJ/mol):

isomer,enthalpy above the lowest of these (kJ/mol)
COC(=O)/C=C(\C)c1ccc([N+](=O)[O-])cc1,0.0
COC(=O)/C=C(/C)c1ccc([N+](=O)[O-])cc1,6.4

C12H13FO4 (±3 kJ/mol):

isomer,enthalpy above the lowest of these (kJ/mol)
COC(=O)CC(=O)C[C@@H](O)c1ccc(F)cc1,0.0
COCCC(=O)OC(=O)Cc1ccc(F)cc1,23.1

C6H7FO3 (±1.9 kJ/mol):

isomer,enthalpy above the lowest of these (kJ/mol)
O=C[C@@H]1C(=O)OC[C@H]1CF,0.0
COC(=O)C(=C=O)CCF,41.4
C=C[C@@H](F)OC(=O)CC=O,52.0
CC#CCOC(=O)OCF,129.0
O=C(CF)CC(=O)[C@@H]1CO1,148.1

C7H15N (±0.8 kJ/mol):

isomer,enthalpy above the lowest of these (kJ/mol)
C/C=C/N(C)CCC,0.0
C/C=C\N(C)CCC,14.0

C12H16F3N5O2S (±1.4 kJ/mol):

isomer,enthalpy above the lowest of these (kJ/mol)
CN(COC(F)(F)F)[C@@H]1Cc2cncnc2[C@H](S)[C@H](C(N)=O)N1,0.0
CN(COC(F)(F)F)[C@@H]1Cc2cncnc2[C@@H](S)[C@H](C(N)=O)N1,4.9
CN(COC(F)(F)F)[C@@H]1Cc2cncnc2[C@@H](S)[C@@H](C(N)=O)N1,6.9
CN(COC(F)(F)F)[C@@H]1Cc2cncnc2[C@H](S)[C@@H](C(N)=O)N1,7.7

C13H18N2O (±3 kJ/mol):

isomer,enthalpy above the lowest of these (kJ/mol)
CC(=O)N[C@@H]1CC[C@H](c2ccc(N)cc2)C1,0.0
O=C(NC1CCCCCC1)c1ccccn1,15.4
NCN1CC[C@@H](Cc2ccccc2)CC1=O,18.4
CC(C)(C)[C@@H]1C(=O)N[C@H]1c1ccc(N)cc1,44.3
O=C(N[C@@H]1CCCNCC1)c1ccccc1,55.5
O=C(N[C@@H]1CCCCNC1)c1ccccc1,55.8
CC(C)(C)C[C@@](N)(O)c1ccc(C#N)cc1,60.2
O=C(NCCc1ccccc1)NCC1CC1,87.7
CN(C)N1CC[C@@H](c2ccccc2)CC1=O,141.6
CN(C)[C@@H](NC(=O)c1ccccc1)C1CC1,150.9
C=CO[C@@H](/C=C/c1ccc(N)cc1)N(C)C,229.4
C=C[C@@H](N/C=C\N(C)C)Oc1ccccc1,269.8

C10H20BrN5OSi (±1.2 kJ/mol):

isomer,enthalpy above the lowest of these (kJ/mol)
C=C[C@@H](Br)[Si@](C)(CN(C)CN(C)C)c1nnno1,0.0
C=C[C@@H](Br)[Si@@](C)(CN(C)CN(C)C)c1nnno1,9.0